# Conformers, calculated (gas phase, atoms numbered as in the SMILES, hydrogens last, from a machine-learned potential, ±0.4 kJ/mol)

## Br[C@H]1CCC[C@@H]1C1CC1

| conformer | shape | ΔE (kJ/mol) |
| --- | --- | --- |
| 1 | C5-C6-C7-C8 156° | 0.00 |
| 2 | C5-C6-C7-C8 -44° | 3.93 |

## C=CO[C@H](/C=C/NC(C)=O)[Si](C)(C)C

| conformer | shape | ΔE (kJ/mol) |
| --- | --- | --- |
| 1 | C1-C2-O3-C4 0°; C2-O3-C4-C5 -75°; O3-C4-C5-C6 137°; C5-C6-N7-C8 178°; C6-N7-C8-C9 -180° | 0.00 |
| 2 | C1-C2-O3-C4 3°; C2-O3-C4-C5 -78°; O3-C4-C5-C6 -16°; C5-C6-N7-C8 -179°; C6-N7-C8-C9 178° | 2.34 |
| 3 | C1-C2-O3-C4 -177°; C2-O3-C4-C5 -68°; O3-C4-C5-C6 128°; C5-C6-N7-C8 179°; C6-N7-C8-C9 -177° | 3.46 |
| 4 | C1-C2-O3-C4 5°; C2-O3-C4-C5 -79°; O3-C4-C5-C6 -12°; C5-C6-N7-C8 -175°; C6-N7-C8-C9 -1° | 4.75 |

## C=CO[C@H](/C=C\NC(C)=O)[Si](C)(C)C

| conformer | shape | ΔE (kJ/mol) |
| --- | --- | --- |
| 1 | C1-C2-O3-C4 4°; C2-O3-C4-C5 -75°; O3-C4-C5-C6 -31°; C5-C6-N7-C8 -179°; C6-N7-C8-C9 -177° | 0.00 |
| 2 | C1-C2-O3-C4 4°; C2-O3-C4-C5 -74°; O3-C4-C5-C6 -31°; C5-C6-N7-C8 -178°; C6-N7-C8-C9 -179° | 0.35 |
| 3 | C1-C2-O3-C4 178°; C2-O3-C4-C5 -70°; O3-C4-C5-C6 -30°; C5-C6-N7-C8 180°; C6-N7-C8-C9 -175° | 1.79 |
| 4 | C1-C2-O3-C4 179°; C2-O3-C4-C5 -69°; O3-C4-C5-C6 -30°; C5-C6-N7-C8 179°; C6-N7-C8-C9 -176° | 1.89 |
| 5 | C1-C2-O3-C4 -4°; C2-O3-C4-C5 -144°; O3-C4-C5-C6 -28°; C5-C6-N7-C8 -175°; C6-N7-C8-C9 -177° | 8.93 |

## C=C/C=N/N(C)C

| conformer | shape | ΔE (kJ/mol) |
| --- | --- | --- |
| 1 | C1-C2-C3-N4 179°; C3-N4-N5-C6 -18° | 0.00 |
| 2 | C1-C2-C3-N4 11°; C3-N4-N5-C6 -153° | 12.56 |

## C=C/C=N\N(C)C

| conformer | shape | ΔE (kJ/mol) |
| --- | --- | --- |
| 1 | C1-C2-C3-N4 -173°; C3-N4-N5-C6 81° | 0.00 |
| 2 | C1-C2-C3-N4 -9°; C3-N4-N5-C6 -74° | 14.45 |

## C=CN(N)[C@](N)(c1nncs1)N(C(N)=O)c1ncccn1

| conformer | shape | ΔE (kJ/mol) |
| --- | --- | --- |
| 1 | C1-C2-N3-N4 12°; C2-N3-N4-H25 92°; C2-N3-C5-N6 44°; N3-C5-N6-H27 61°; N3-C5-C7-N8 -72°; hydrogen bond N4-H···N8 2.18 Å; hydrogen bond N14-H···N17 2.17 Å | 0.00 |
| 2 | C1-C2-N3-N4 9°; C2-N3-N4-H25 -58°; C2-N3-C5-N6 55°; N3-C5-N6-H27 177°; N3-C5-C7-N8 -67°; hydrogen bond N14-H···N21 2.06 Å | 2.04 |
| 3 | C1-C2-N3-N4 9°; C2-N3-N4-H25 88°; C2-N3-C5-N6 -164°; N3-C5-N6-H27 76°; N3-C5-C7-N8 180°; hydrogen bond N4-H···O15 2.09 Å; hydrogen bond N6-H···O15 2.08 Å; hydrogen bond N14-H···N21 1.97 Å | 4.68 |
| 4 | C1-C2-N3-N4 12°; C2-N3-N4-H25 -71°; C2-N3-C5-N6 -167°; N3-C5-N6-H27 -179°; N3-C5-C7-N8 -177°; hydrogen bond N6-H···O15 2.25 Å; hydrogen bond N14-H···N21 1.99 Å | 11.54 |
| 5 | C1-C2-N3-N4 -7°; C2-N3-N4-H25 143°; C2-N3-C5-N6 -67°; N3-C5-N6-H27 -159°; N3-C5-C7-N8 88°; hydrogen bond N4-H···O15 2.00 Å; hydrogen bond N6-H···N21 2.20 Å; hydrogen bond N14-H···N17 1.99 Å | 12.17 |